Electron affinities of radicals, computed (isolated molecules, 298.15 K, ±0.6 kcal/mol)

radical	anion	electron affinity (kcal/mol)
CC(=O)[CH]CC=Cc1cccs1	CC(=O)[CH-]CC=Cc1cccs1	45.5
[CH2]C(=O)CCC=Cc1cccs1	[CH2-]C(=O)CCC=Cc1cccs1	46.9
[CH2]C(=O)Oc1cc(O)nc(C(=O)OC)n1	[CH2-]C(=O)Oc1cc(O)nc(C(=O)OC)n1	63.2
COC(=O)c1nc([O])cc(OC(C)=O)n1	COC(=O)c1nc([O-])cc(OC(C)=O)n1	93.0